# Calculated conformers of COCNS(=O)(=O)c1cccc(N(C)C)c1 (gas phase, atoms numbered as in the SMILES, hydrogens last, ±0.4 kJ/mol)

conformer	shape	relative energy (kJ/mol)
1	C1-O2-C3-N4 -68°; O2-C3-N4-S5 126°; C3-N4-S5-O6 -176°; N4-S5-C8-C9 85°; C11-C12-N13-C14 17°	0.00
2	C1-O2-C3-N4 -69°; O2-C3-N4-S5 126°; C3-N4-S5-O6 -174°; N4-S5-C8-C9 -88°; C11-C12-N13-C14 -164°	0.20
3	C1-O2-C3-N4 69°; O2-C3-N4-S5 -127°; C3-N4-S5-O6 44°; N4-S5-C8-C9 -84°; C11-C12-N13-C14 16°	0.28
4	C1-O2-C3-N4 -172°; O2-C3-N4-S5 81°; C3-N4-S5-O6 48°; N4-S5-C8-C9 -83°; C11-C12-N13-C14 -17°	2.54